**Calculated enthalpies of isomers of C11H19NOS2 (isolated molecules, 298.15 K, machine-learned potential, ±0.011 eV)**

isomer                             relative enthalpy (eV)
C[C@@]1(C(=O)[C@H]2CCCCCS2)CNCS1   0.083
C[C@@]1(C(=O)[C@@H]2CCCCCS2)CNCS1  0.000